## Computed dissociation curves (isolated molecules, molecules kept rigid in the shapes that they have in contact, zero with the same shapes far apart, ±0.004 eV)

### C=NCB(O)O and CC#N, H···N

distance (Å): interaction energy (eV)
- 1.62: -0.099
- 1.82: -0.272
- 2.02: -0.309
- 2.22: -0.290
- 2.42: -0.251
- 2.72: -0.191
- 3.02: -0.141
- 3.52: -0.086
- 4.02: -0.054
- 5.02: -0.024
- 6.02: -0.012
- 8.02: -0.004

### C and CC(N)=O, C···N

- 3.15: -0.022
- 3.35: -0.062
- 3.55: -0.071
- 3.75: -0.066
- 3.95: -0.057
- 4.25: -0.041
- 4.55: -0.029
- 5.05: -0.016
- 5.55: -0.009
- 6.55: -0.003
- 7.55: -0.002
- 9.55: 0.000